Computed electron affinities of radicals (isolated molecules, 298.15 K, ±2 kJ/mol)

radical                          anion                             electron affinity (kJ/mol)
[CH2]C(=O)c1cc(CN)[nH]n1         [CH2-]C(=O)c1cc(CN)[nH]n1         168
CC(=O)c1cc(C[NH])[nH]n1          CC(=O)c1cc(C[NH-])[nH]n1          168
CC(=O)C1=N[N]C(CN)=C1            CC(=O)c1cc(CN)[n-]n1              343
[CH2]C(=O)c1cc(Cc2ccccc2)n[nH]1  [CH2-]C(=O)c1cc(Cc2ccccc2)n[nH]1  234
CC(=O)C1=CC(Cc2ccccc2)=N[N]1     CC(=O)c1cc(Cc2ccccc2)n[n-]1       344
[CH2]C(=O)c1cc(Cl)[nH]n1         [CH2-]C(=O)c1cc(Cl)[nH]n1         193
CC(=O)C1=N[N]C(Cl)=C1            CC(=O)c1cc(Cl)[n-]n1              365